Bonds broken and formed, computed (isolated molecules, 298.15 K, bond dissociation enthalpies in kcal/mol, machine-learned potential, ±0.5 kcal/mol):

O=CCCC[SiH3] + water, O → O=C(O)CCC[SiH3] + hydrogen, [H][H]; broken C-H in O=CCCC[SiH3] 89.3, O-H in water, O 118.6; formed C-O in O=C(O)CCC[SiH3] 109.6, H-H in hydrogen, [H][H] 104.1; ΔH 207.9 - 213.7 = -5.8 kcal/mol

O=CCCCc1ccc(Cl)cc1 + water, O → O=C(O)CCCc1ccc(Cl)cc1 + hydrogen, [H][H]; broken C-H in O=CCCCc1ccc(Cl)cc1 89.4, O-H in water, O 118.6; formed C-O in O=C(O)CCCc1ccc(Cl)cc1 109.6, H-H in hydrogen, [H][H] 104.1; ΔH 208.0 - 213.7 = -5.7 kcal/mol

C#CC(CCCC)CN(C)C + hydrogen peroxide, OO → methanol, CO + C#CC(CCCO)CN(C)C; broken C-C in C#CC(CCCC)CN(C)C 88.8, O-O in hydrogen peroxide, OO 50.1; formed C-O in methanol, CO 91.8, C-O in C#CC(CCCO)CN(C)C 93.1; ΔH 138.9 - 184.9 = -46.0 kcal/mol

C#CC(CF)CC[N+](=O)[O-] + methane, C → fluoromethane, CF + C#CC(C)CC[N+](=O)[O-]; broken F-C in C#CC(CF)CC[N+](=O)[O-] 112.9, C-H in methane, C 104.7; formed F-C in fluoromethane, CF 110.3, C-H in C#CC(C)CC[N+](=O)[O-] 103.0; ΔH 217.6 - 213.3 = 4.3 kcal/mol